Calculated conformers (isolated molecules, atoms numbered as in the SMILES, hydrogens last, machine-learned potential, ±0.4 kJ/mol)

NC(=O)CC[C@@H](O)Br

| conformer | shape | energy above the lowest (kJ/mol) |
| --- | --- | --- |
| 1 | H9-N1-C2-O3 -178°; N1-C2-C4-C5 152°; C2-C4-C5-C6 72°; C4-C5-C6-O7 -72°; C5-C6-O7-H16 34°; hydrogen bond O7-H···O3 1.70 Å | 0.0 |
| 2 | H9-N1-C2-O3 178°; N1-C2-C4-C5 -163°; C2-C4-C5-C6 -85°; C4-C5-C6-O7 50°; C5-C6-O7-H16 27°; hydrogen bond O7-H···O3 1.85 Å | 7.4 |
| 3 | H9-N1-C2-O3 170°; N1-C2-C4-C5 167°; C2-C4-C5-C6 -61°; C4-C5-C6-O7 -178°; C5-C6-O7-H16 -173° | 13.4 |
| 4 | H9-N1-C2-O3 -174°; N1-C2-C4-C5 -173°; C2-C4-C5-C6 66°; C4-C5-C6-O7 58°; C5-C6-O7-H16 -176° | 15.2 |

N[C@@H](Br)CCBr

| conformer | shape | energy above the lowest (kJ/mol) |
| --- | --- | --- |
| 1 | H7-N1-C2-Br3 -63°; N1-C2-C4-C5 176°; C2-C4-C5-Br6 -62° | 0.0 |
| 2 | H7-N1-C2-Br3 -59°; N1-C2-C4-C5 62°; C2-C4-C5-Br6 66° | 1.1 |
| 3 | H7-N1-C2-Br3 58°; N1-C2-C4-C5 176°; C2-C4-C5-Br6 -174° | 4.1 |
| 4 | H7-N1-C2-Br3 -63°; N1-C2-C4-C5 62°; C2-C4-C5-Br6 177° | 4.3 |
| 5 | H7-N1-C2-Br3 61°; N1-C2-C4-C5 -57°; C2-C4-C5-Br6 -179° | 6.6 |